Calculated heats of reaction (gas phase, 298.15 K, ±3 kJ/mol):

{"reaction": "NCC=NOC(=O)CCN + C ⇌ CC(=O)ON=CCN + CCN", "delta_h_kj_per_mol": 15, "delta_g_kj_per_mol": 2}
{"reaction": "NCC=NOC(=O)CCN + C ⇌ C=NOC(=O)CCN + CCN", "delta_h_kj_per_mol": 30, "delta_g_kj_per_mol": 23}
{"reaction": "NCC=NOC(=O)Cc1ccc([N+](=O)[O-])cc1 + O[N+](=O)[O-] ⇌ NCC=NOC(=O)Cc1ccc([N+](=O)[O-])c([N+](=O)[O-])c1 + O", "delta_h_kj_per_mol": -86, "delta_g_kj_per_mol": -75}
{"reaction": "NCC=NOC(=O)Cc1ccc([N+](=O)[O-])cc1 + C ⇌ CC=NOC(=O)Cc1ccc([N+](=O)[O-])cc1 + CN", "delta_h_kj_per_mol": 15, "delta_g_kj_per_mol": 7}
{"reaction": "NCCC(=O)ON=C[SiH3] + ClCl ⇌ NCC(Cl)C(=O)ON=C[SiH3] + Cl", "delta_h_kj_per_mol": -109, "delta_g_kj_per_mol": -110}
{"reaction": "NCCC(=O)ON=C[SiH3] + C ⇌ CC(=O)ON=C[SiH3] + CCN", "delta_h_kj_per_mol": 16, "delta_g_kj_per_mol": 5}
{"reaction": "Nc1ccc(CC(=O)ON=CC2CO2)cc1 + ClCl ⇌ Nc1ccc(CC(=O)ON=CC2(Cl)CO2)cc1 + Cl", "delta_h_kj_per_mol": -119, "delta_g_kj_per_mol": -113}
{"reaction": "Nc1ccc(CC(=O)ON=CC2CO2)cc1 + C ⇌ C=NOC(=O)Cc1ccc(N)cc1 + CC1CO1", "delta_h_kj_per_mol": 24, "delta_g_kj_per_mol": 16}
{"reaction": "O=C(CC(F)F)ON=CC(F)F + ClCl ⇌ O=C(CC(F)F)ON=CC(F)(F)Cl + Cl", "delta_h_kj_per_mol": -109, "delta_g_kj_per_mol": -104}
{"reaction": "O=C(CC(F)F)ON=CC(F)F + ClCl ⇌ O=C(ON=CC(F)F)C(Cl)C(F)F + Cl", "delta_h_kj_per_mol": -93, "delta_g_kj_per_mol": -89}
{"reaction": "O=C(CC(F)F)ON=C[SiH3] + ClCl ⇌ O=C(CC(F)(F)Cl)ON=C[SiH3] + Cl", "delta_h_kj_per_mol": -114, "delta_g_kj_per_mol": -111}
{"reaction": "O=C(CC(F)F)ON=C[SiH3] + ClCl ⇌ O=C(ON=C[SiH3])C(Cl)C(F)F + Cl", "delta_h_kj_per_mol": -94, "delta_g_kj_per_mol": -94}
{"reaction": "O=C(CC(F)F)ON=Cc1ccc(F)cc1 + ClCl ⇌ O=C(ON=Cc1ccc(F)cc1)C(Cl)C(F)F + Cl", "delta_h_kj_per_mol": -94, "delta_g_kj_per_mol": -90}
{"reaction": "O=C(CC(F)F)ON=Cc1ccc(F)cc1 + ClCl ⇌ O=C(CC(F)F)ON=Cc1ccc(F)c(Cl)c1 + Cl", "delta_h_kj_per_mol": -109, "delta_g_kj_per_mol": -106}
{"reaction": "O=C(CC1CCC1)ON=CO + [H][H] ⇌ O=C(CC1CCC1)ONCO", "delta_h_kj_per_mol": -55, "delta_g_kj_per_mol": -20}
{"reaction": "O=C(CC1CCC1)ON=CO + C ⇌ CC(=O)ON=CO + CC1CCC1", "delta_h_kj_per_mol": 12, "delta_g_kj_per_mol": 2}